# Calculated reaction thermochemistry (gas phase, 298.15 K, from a machine-learned potential, ±4 kJ/mol)

| reaction | type | ΔH (kJ/mol) |
| --- | --- | --- |
| CCC1CC(N(C)C)CCC1S(C)(=O)=O + methane, C = ethane, CC + CC1CC(N(C)C)CCC1S(C)(=O)=O | exchange of groups with methane | 12 |
| CCC1CC(N(C)C)CCC1S(C)(=O)=O + chlorine, ClCl = CCC1CC(N(C)C)CCC1S(=O)(=O)CCl + hydrogen chloride, Cl | chlorination of a saturated carbon | -97 |